Geometry (calculated, isolated molecules, Å, at the energy minimum)

CC(=O)Nc1ccncc1C(=O)OCCn1cc(S(N)(=O)=O)nn1, C12H14N6O5S:

Rotational constants (GHz): 0.345, 0.104, 0.095

38
C12H14N6O5S
C 2.900 1.247 4.655
C 2.083 2.204 3.824
O 1.694 3.269 4.250
N 1.806 1.727 2.557
C 1.041 2.321 1.572
C 0.412 3.560 1.731
C -0.331 4.072 0.683
N -0.505 3.472 -0.503
C 0.088 2.295 -0.646
C 0.863 1.665 0.332
C 1.484 0.359 0.050
O 2.244 -0.238 0.786
O 1.126 -0.143 -1.146
C 1.721 -1.403 -1.480
C 1.004 -1.906 -2.709
N -0.359 -2.297 -2.410
C -1.451 -1.532 -2.216
C -2.424 -2.439 -1.882
S -4.092 -2.131 -1.446
N -4.964 -3.255 -2.231
O -4.236 -2.404 -0.060
O -4.413 -0.865 -2.011
N -1.895 -3.689 -1.889
N -0.639 -3.600 -2.211
H 2.218 0.622 5.231
H 3.532 0.601 4.049
H 3.506 1.821 5.348
H 2.209 0.838 2.291
H 0.512 4.100 2.656
H -0.819 5.031 0.801
H -0.044 1.807 -1.602
H 1.614 -2.096 -0.649
H 2.781 -1.260 -1.686
H 0.991 -1.145 -3.486
H 1.502 -2.796 -3.086
H -1.460 -0.463 -2.319
H -4.934 -3.156 -3.235
H -4.764 -4.194 -1.913

CC(=O)Nc1ccns1, C5H6N2OS:

Rotational constants (GHz): 3.923, 0.944, 0.765

15
C5H6N2OS
C 0.729 -1.098 -2.556
C 0.901 -0.314 -1.284
O 1.934 0.242 -0.969
N -0.192 -0.281 -0.459
C -0.188 0.358 0.772
C -1.237 0.422 1.655
C -0.852 1.157 2.799
N 0.378 1.627 2.814
S 1.158 1.201 1.425
H -0.291 -1.050 -2.934
H 0.981 -2.141 -2.367
H 1.416 -0.706 -3.298
H -1.037 -0.746 -0.741
H -2.206 -0.024 1.497
H -1.493 1.351 3.646